## Calculated enthalpies of isomers (gas phase, 298.15 K)

### C16H20OS (±0.8 kcal/mol)

isomer	enthalpy above the lowest of these (kcal/mol)
O=C(C[C@H]1CC[C@H]2SCC[C@H]2C1)c1ccccc1	0.0
O=C(Cc1ccccc1)[C@H]1CC[C@@H]2CCS[C@@H]2C1	1.1

### C13H21ClO (±0.7 kcal/mol)

isomer	enthalpy above the lowest of these (kcal/mol)
CC(=O)[C@]12CCC[C@H]1[C@@H](Cl)CC[C@@H](C)C2	0.0
CC(C)[C@H]1C[C@H]2CCC[C@]23CO[C@H](Cl)[C@H]13	5.1

### C19H21N3OS (±0.3 kcal/mol)

isomer	enthalpy above the lowest of these (kcal/mol)
C=C[C@H]1N[C@]2(C=O)[C@H]1CCN[C@@]2(C)Sc1ccnc2ccccc12	0.0
C=C[C@H]1N[C@]2(C=O)[C@H]1CCN[C@]2(C)Sc1ccnc2ccccc12	1.3
C=C[C@H]1N[C@]2(C=O)[C@@H]1CCN[C@]2(C)Sc1ccnc2ccccc12	9.2
C=C[C@H]1N[C@]2(C=O)[C@@H]1CCN[C@@]2(C)Sc1ccnc2ccccc12	10.2